**Electron affinities of radicals, computed (isolated molecules, 298.15 K, from a machine-learned potential, ±0.6 kcal/mol)**

radical,anion,electron affinity (kcal/mol)
COc1ccc([C]2CCOC2=O)cc1,COc1ccc([C-]2CCOC2=O)cc1,43.1
CP(C)[C]1C(=O)OCC1[Si](C)(C)C,CP(C)[C-]1C(=O)OCC1[Si](C)(C)C,45.9
CP(C)[C]1C(=O)OCC1C1CO1,CP(C)[C-]1C(=O)OCC1C1CO1,53.0